Isomers of C7H10OS (computed, isolated molecules, 298.15 K, ±0.8 kJ/mol)

| isomer | ΔH relative to the lowest isomer listed (kJ/mol) |
| --- | --- |
| CC#C/C=C(\C)[S@@](C)=O | 0 |
| CC#C/C=C(/C)[S@@](C)=O | 6 |